Calculated positions (Å), relaxed molecules. Atoms in no particular order

atom x y z
H1 -1.062 -1.093 0.556
H2 -2.392 3.050 -0.325
C3 0.793 -0.255 -0.119
H4 2.643 -0.690 0.874
C5 2.277 -0.523 -0.139
H6 2.811 0.321 -0.570
H7 0.415 -0.023 -1.112
C8 -1.232 4.057 1.024
N9 -2.246 3.931 0.139
C10 0.256 -4.787 -1.868
C11 -0.509 1.619 0.527
O12 0.609 0.914 0.717
H13 1.289 -5.123 -1.943
H14 -1.196 2.403 2.347
O15 -1.343 1.345 -0.306
H16 -0.113 -4.589 -2.872
H17 0.348 -1.602 1.486
H18 0.390 2.999 1.893
C19 0.161 -3.590 -1.037
H20 2.478 -1.411 -0.733
H21 -0.334 -5.596 -1.442
H22 -2.638 4.778 -0.231
C23 -0.020 -1.402 0.478
C24 -0.594 2.759 1.507
O25 -0.864 5.118 1.484
C26 0.072 -2.609 -0.340

Bonds of each atom but hydrogen, with their lengths:
C3: C5 1.508, H7 1.088, O12 1.449, C23 1.527
C5: C3 1.508, H4 1.090, H6 1.088, H20 1.087
C8: N9 1.352, C24 1.525, O25 1.214
N9: H2 1.006, C8 1.352, H22 1.004
C10: H13 1.089, H16 1.088, C19 1.460, H21 1.088
C11: O12 1.335, O15 1.210, C24 1.506
O12: C3 1.449, C11 1.335
O15: C11 1.210
C19: C10 1.460, C26 1.207
C23: H1 1.090, C3 1.527, H17 1.092, C26 1.461
C24: C8 1.525, C11 1.506, H14 1.093, H18 1.084
O25: C8 1.214
C26: C19 1.207, C23 1.461

Double bonds: C8=O25, C11=O15
Triple bond: C19#C26

SMILES: CC#CC[C@H](C)OC(=O)CC(N)=O

Atoms in the order of the SMILES: C10, C19, C26, C23, C3, C5, O12, C11, O15, C24, C8, N9, O25

---

atom x y z
H1 5.171 0.458 0.108
C2 -1.189 0.012 0.244
O3 0.536 1.482 -0.584
C4 1.444 0.393 -0.639
H5 2.592 1.412 -2.108
H6 -5.049 -2.094 1.888
H7 -2.537 -2.308 1.131
H8 5.571 -1.120 -0.768
C9 -4.921 0.007 1.427
C10 -0.708 1.204 -0.140
S11 -3.715 1.073 0.830
C12 2.769 0.919 -1.150
H13 -0.566 -0.872 0.224
H14 3.151 1.669 -0.457
C15 -3.096 -1.384 1.122
C16 3.758 -0.191 -1.311
C17 -4.453 -1.269 1.533
H18 3.511 -0.962 -2.034
H19 -1.318 2.098 -0.127
H20 1.047 -0.379 -1.307
H21 -5.900 0.382 1.668
H22 1.558 -0.042 0.358
C23 -2.549 -0.195 0.712
C24 4.892 -0.293 -0.619

Bonds of each atom but hydrogen, with their lengths:
C2: C10 1.342, H13 1.082, C23 1.453
O3: C4 1.419, C10 1.350
C4: O3 1.419, C12 1.514, H20 1.095, H22 1.094
C9: S11 1.717, C17 1.363, H21 1.076
C10: C2 1.342, O3 1.350, H19 1.082
S11: C9 1.717, C23 1.727
C12: C4 1.514, H5 1.092, H14 1.090, C16 1.495
C15: H7 1.080, C17 1.423, C23 1.372
C16: C12 1.495, H18 1.085, C24 1.332
C17: H6 1.078, C9 1.363, C15 1.423
C23: C2 1.453, S11 1.727, C15 1.372
C24: H1 1.082, H8 1.080, C16 1.332

Double bonds: C2=C10, C16=C24
Aromatic bonds: C9:S11, C9:C17, S11:C23, C15:C17, C15:C23

SMILES: C=CCCO/C=C/c1cccs1

Atoms in the order of the SMILES: C24, C16, C12, C4, O3, C10, C2, C23, C15, C17, C9, S11

---

atom x y z
C1 -0.077 -2.562 -0.853
H2 1.333 1.178 -1.678
H3 -1.666 -1.655 2.091
H4 -1.379 3.366 -0.277
H5 -1.288 -3.563 0.670
H6 2.095 1.024 0.739
C7 1.501 1.913 0.953
O8 1.569 -2.984 0.871
C9 -0.471 -0.227 0.993
C10 0.286 2.004 0.038
C11 -1.373 -1.398 1.082
C12 -0.500 3.278 0.361
H13 3.081 -2.941 -0.813
H14 0.400 -0.276 1.637
H15 -0.832 3.273 1.399
H16 -0.052 -1.592 -1.351
H17 1.205 1.883 2.002
H18 1.382 2.943 -1.581
C19 0.754 2.065 -1.420
C20 1.297 -2.801 -0.287
C21 -2.371 -1.742 0.013
C22 -1.150 -2.601 0.194
H23 -3.328 -2.136 0.322
H24 -0.097 2.128 -2.099
H25 -0.251 -3.304 -1.634
H26 -1.523 0.860 -0.443
H27 0.124 4.160 0.203
O28 2.238 -2.783 -1.256
C29 -0.638 0.824 0.188
H30 -2.403 -1.120 -0.870
H31 2.139 2.787 0.808

Bonds of each atom but hydrogen, with their lengths:
C1: H16 1.091, C20 1.505, C22 1.500, H25 1.091
C7: H6 1.090, C10 1.524, H17 1.090, H31 1.092
O8: C20 1.204
C9: C11 1.481, H14 1.084, C29 1.334
C10: C7 1.524, C12 1.531, C19 1.532, C29 1.506
C11: H3 1.082, C9 1.481, C21 1.502, C22 1.512
C12: H4 1.090, C10 1.531, H15 1.090, H27 1.092
C19: H2 1.090, C10 1.532, H18 1.091, H24 1.091
C20: C1 1.505, O8 1.204, O28 1.351
C21: C11 1.502, C22 1.504, H23 1.080, H30 1.081
C22: C1 1.500, H5 1.082, C11 1.512, C21 1.504
O28: H13 0.965, C20 1.351
C29: C9 1.334, C10 1.506, H26 1.088

Double bonds: O8=C20, C9=C29

SMILES: CC(C)(C)/C=C/[C@H]1C[C@H]1CC(=O)O

Atoms in the order of the SMILES: C12, C10, C7, C19, C29, C9, C11, C21, C22, C1, C20, O8, O28

---

atom x y z
H1 3.628 -2.535 -2.096
H2 -5.485 -0.216 -0.313
C3 -2.869 0.421 2.450
H4 4.374 -0.038 0.424
C5 -3.407 0.037 0.138
H6 -3.097 -0.070 -0.893
C7 -1.020 0.350 0.795
H8 2.950 -2.666 -0.470
H9 1.883 -2.654 -1.872
C10 1.244 0.881 0.859
H11 5.099 0.090 -1.178
H12 -2.135 0.574 3.229
H13 2.141 1.346 1.244
C14 1.241 0.095 -0.270
H15 3.254 0.073 -3.725
H16 4.168 1.436 -0.526
C17 2.798 -2.229 -1.457
H18 -4.527 0.473 3.803
Si19 2.683 -0.370 -1.358
C20 4.221 0.348 -0.584
H21 2.336 1.417 -3.039
S22 -0.358 -0.463 -0.571
C23 -2.446 0.268 1.126
H24 1.509 -0.064 -3.515
C25 -5.166 0.125 1.783
H26 -6.216 0.070 2.038
C27 -0.030 1.027 1.464
C28 -4.755 -0.038 0.465
C29 -4.217 0.355 2.774
C30 2.423 0.330 -3.068
H31 -0.218 1.626 2.342

Bonds of each atom but hydrogen, with their lengths:
C3: H12 1.081, C23 1.398, C29 1.388
C5: H6 1.082, C23 1.398, C28 1.389
C7: S22 1.722, C23 1.466, C27 1.373
C10: H13 1.081, C14 1.376, C27 1.418
C14: C10 1.376, Si19 1.865, S22 1.720
C17: H1 1.091, H8 1.090, H9 1.091, Si19 1.865
Si19: C14 1.865, C17 1.865, C20 1.865, C30 1.866
C20: H4 1.090, H11 1.091, H16 1.091, Si19 1.865
S22: C7 1.722, C14 1.720
C23: C3 1.398, C5 1.398, C7 1.466
C25: H26 1.082, C28 1.390, C29 1.391
C27: C7 1.373, C10 1.418, H31 1.079
C28: H2 1.082, C5 1.389, C25 1.390
C29: C3 1.388, H18 1.081, C25 1.391
C30: H15 1.090, Si19 1.866, H21 1.091, H24 1.091

Aromatic bonds: C3:C23, C3:C29, C5:C23, C5:C28, C7:S22, C7:C27, C10:C14, C10:C27, C14:S22, C25:C28, C25:C29

SMILES: C[Si](C)(C)c1ccc(-c2ccccc2)s1

Atoms in the order of the SMILES: C17, Si19, C20, C30, C14, C10, C27, C7, C23, C3, C29, C25, C28, C5, S22